Calculated conformers (gas phase, atoms numbered as in the SMILES, hydrogens last, machine-learned potential, ±0.4 kJ/mol)

CC(=O)Nc1cccc(-c2ccc(C#N)cc2)c1

conformer: shape | relative energy (kJ/mol)
- 1: C1-C2-N4-C5 175°; C2-N4-C5-C6 -171°; C8-C9-C10-C11 144° | 0.0
- 2: C1-C2-N4-C5 -177°; C2-N4-C5-C6 -5°; C8-C9-C10-C11 -39° | 2.3
- 3: C1-C2-N4-C5 1°; C2-N4-C5-C6 137°; C8-C9-C10-C11 -142° | 12.9
- 4: C1-C2-N4-C5 3°; C2-N4-C5-C6 132°; C8-C9-C10-C11 140° | 13.6
- 5: C1-C2-N4-C5 1°; C2-N4-C5-C6 -48°; C8-C9-C10-C11 141° | 13.9

CC(=O)c1cccc(OCBr)c1

- 1: C1-C2-C4-C5 3°; C7-C8-O9-C10 178°; C8-O9-C10-Br11 77° | 0.0
- 2: C1-C2-C4-C5 177°; C7-C8-O9-C10 174°; C8-O9-C10-Br11 78° | 1.3
- 3: C1-C2-C4-C5 -1°; C7-C8-O9-C10 -8°; C8-O9-C10-Br11 79° | 2.3
- 4: C1-C2-C4-C5 1°; C7-C8-O9-C10 -180°; C8-O9-C10-Br11 -180° | 12.9

N/C=C\C=C/Br

- 1: H7-N1-C2-C3 23°; C2-C3-C4-C5 -176° | 0.0
- 2: H7-N1-C2-C3 -160°; C2-C3-C4-C5 51° | 9.8
- 3: H7-N1-C2-C3 152°; C2-C3-C4-C5 51° | 11.8

12
N/C=C\C=C/Br conformer 1, 0.0 kJ/mol
N -0.6976 -0.1349 -2.0454
C 0.4287 -0.5074 -1.3337
C 0.6251 -0.3729 -0.0070
C -0.3253 0.2291 0.8960
C -0.1546 0.4660 2.2023
Br 1.4338 0.0626 3.1306
H -1.2787 0.5723 -1.6306
H -0.5557 0.0143 -3.0277
H 1.1844 -0.9990 -1.9302
H 1.5497 -0.7481 0.4040
H -1.2993 0.5126 0.5108
H -0.9105 0.9053 2.8310

12
N/C=C\C=C/Br conformer 2, 9.8 kJ/mol
N 1.7135 0.4789 -0.2746
C 0.5803 1.2567 -0.2059
C -0.7033 0.8498 -0.2463
C -1.1930 -0.5213 -0.3206
C -0.8907 -1.5881 0.4243
Br 0.2667 -1.5684 1.9133
H 2.5520 0.9049 0.0763
H 1.6200 -0.4829 0.0044
H 0.7771 2.3202 -0.2084
H -1.4478 1.6271 -0.3458
H -1.9510 -0.7164 -1.0745
H -1.3237 -2.5605 0.2578

12
N/C=C\C=C/Br conformer 3, 11.8 kJ/mol
N 1.2223 1.2692 -0.1445
C 0.3783 0.9904 0.9041
C -0.6105 0.0761 0.9438
C -1.0682 -0.7588 -0.1591
C -0.3691 -1.5380 -0.9909
Br 1.4797 -1.8659 -0.8586
H 1.5858 2.2037 -0.1814
H 0.9768 0.8871 -1.0420
H 0.5697 1.5811 1.7899
H -1.1918 0.0353 1.8541
H -2.1414 -0.7819 -0.3283
H -0.8315 -2.0985 -1.7871